**Computed effects of one substituent (gas phase, 298.15 K, machine-learned potential, ±2 kJ/mol)**

Bond dissociation enthalpy:

substituent: molecule | product | bond dissociation enthalpy (kJ/mol)
cyanomethyl: N#CCC(CC(F)F)N=O | N#CC[CH]CC(F)F + [N]=O | 160
H: O=NCCC(F)F | [N]=O + [CH2]CC(F)F | 165
acetamido: CC(=O)NC(CC(F)F)N=O | CC(=O)N[CH]CC(F)F + [N]=O | 138
aminomethyl: NCC(CC(F)F)N=O | NC[CH]CC(F)F + [N]=O | 166
propargyl: C#CCC(CC(F)F)N=O | C#CC[CH]CC(F)F + [N]=O | 164
dimethylphosphino: CP(C)C(CC(F)F)N=O | CP(C)[CH]CC(F)F + [N]=O | 149
cyano: N#CC(CC(F)F)N=O | N#C[CH]CC(F)F + [N]=O | 112
amino: NC(CC(F)F)N=O | N[CH]CC(F)F + [N]=O | 153

substituent: molecule | product | bond dissociation enthalpy (kJ/mol)
cyclopropyl: C=Cc1cc(C2CC2)no1 | C=Cc1[c]c(C2CC2)no1 + [H] | 505
ethynyl: C#Cc1cc(C=C)on1 | C#Cc1[c]c(C=C)on1 + [H] | 511
dihydroxyboryl: C=Cc1cc(B(O)O)no1 | C=Cc1[c]c(B(O)O)no1 + [H] | 509
isopropyl: C=Cc1cc(C(C)C)no1 | C=Cc1[c]c(C(C)C)no1 + [H] | 505
hydroxymethyl: C=Cc1cc(CO)no1 | C=Cc1[c]c(CO)no1 + [H] | 509
amino: C=Cc1cc(N)no1 | C=Cc1[c]c(N)no1 + [H] | 507
chloro: C=Cc1cc(Cl)no1 | C=Cc1[c]c(Cl)no1 + [H] | 513
acetoxy: C=Cc1cc(OC(C)=O)no1 | C=Cc1[c]c(OC(C)=O)no1 + [H] | 509

Loss of hydrogen from the alcohol:

substituent: molecule | product | reaction enthalpy (kJ/mol)
carbamoyl: NC(=O)CC(O)CCc1ccccc1 | NC(=O)CC(=O)CCc1ccccc1 + [H][H] | 66
nitrosooxy: O=NOCC(O)CCc1ccccc1 | O=NOCC(=O)CCc1ccccc1 + [H][H] | 72
nitro: O=[N+]([O-])CC(O)CCc1ccccc1 | O=C(CCc1ccccc1)C[N+](=O)[O-] + [H][H] | 80
acetamido: CC(=O)NCC(O)CCc1ccccc1 | CC(=O)NCC(=O)CCc1ccccc1 + [H][H] | 68
formyl: O=CCC(O)CCc1ccccc1 | O=CCC(=O)CCc1ccccc1 + [H][H] | 74
phenyl: OC(CCc1ccccc1)Cc1ccccc1 | O=C(CCc1ccccc1)Cc1ccccc1 + [H][H] | 59
amino: NCC(O)CCc1ccccc1 | NCC(=O)CCc1ccccc1 + [H][H] | 67
cyclopropyl: OC(CCc1ccccc1)CC1CC1 | O=C(CCc1ccccc1)CC1CC1 + [H][H] | 55